Tautomers, calculated (gas phase, 298.15 K, ±0.5 kcal/mol)

{"tautomer_a": "CC#Cc1cc[nH]n1", "tautomer_b": "CC#Cc1ccn[nH]1", "delta_h_a_to_b_kcal_per_mol": -1.1, "delta_g_a_to_b_kcal_per_mol": -1.1, "b_at_equilibrium": 87}
{"tautomer_a": "C=C(O)Cc1cc(C(C)(C)C)n[nH]1", "tautomer_b": "CC(=O)Cc1cc(C(C)(C)C)n[nH]1", "delta_h_a_to_b_kcal_per_mol": -11.8, "delta_g_a_to_b_kcal_per_mol": -12.3, "b_at_equilibrium": ">99"}
{"tautomer_a": "CC(=O)Cc1cc(C(C)(C)C)[nH]n1", "tautomer_b": "CC(=O)Cc1cc(C(C)(C)C)n[nH]1", "delta_h_a_to_b_kcal_per_mol": -0.2, "delta_g_a_to_b_kcal_per_mol": 0.1, "b_at_equilibrium": 45}
{"tautomer_a": "CC(O)=Cc1cc(C(C)(C)C)[nH]n1", "tautomer_b": "CC(=O)Cc1cc(C(C)(C)C)n[nH]1", "delta_h_a_to_b_kcal_per_mol": -9.6, "delta_g_a_to_b_kcal_per_mol": -9.6, "b_at_equilibrium": ">99"}
{"tautomer_a": "C=C(O)C=C1C=C(C(C)(C)C)NN1", "tautomer_b": "CC(=O)Cc1cc(C(C)(C)C)n[nH]1", "delta_h_a_to_b_kcal_per_mol": -37.7, "delta_g_a_to_b_kcal_per_mol": -38.3, "b_at_equilibrium": ">99"}
{"tautomer_a": "C=C(O)Cc1cc(C)n[nH]1", "tautomer_b": "CC(=O)Cc1cc(C)n[nH]1", "delta_h_a_to_b_kcal_per_mol": -11.7, "delta_g_a_to_b_kcal_per_mol": -12.4, "b_at_equilibrium": ">99"}
{"tautomer_a": "C=C1C=C(CC(C)=O)NN1", "tautomer_b": "CC(=O)Cc1cc(C)n[nH]1", "delta_h_a_to_b_kcal_per_mol": -32.4, "delta_g_a_to_b_kcal_per_mol": -33.1, "b_at_equilibrium": ">99"}
{"tautomer_a": "C=C(O)Cc1cc(C)[nH]n1", "tautomer_b": "CC(=O)Cc1cc(C)n[nH]1", "delta_h_a_to_b_kcal_per_mol": -10.4, "delta_g_a_to_b_kcal_per_mol": -11.1, "b_at_equilibrium": ">99"}
{"tautomer_a": "CC(O)=CC1=NNC(=C2CC2)C1", "tautomer_b": "CC(=O)Cc1cc(C2CC2)[nH]n1", "delta_h_a_to_b_kcal_per_mol": -33.2, "delta_g_a_to_b_kcal_per_mol": -34.2, "b_at_equilibrium": ">99"}
{"tautomer_a": "CC(O)=CC1=CC(=C2CC2)NN1", "tautomer_b": "CC(=O)Cc1cc(C2CC2)[nH]n1", "delta_h_a_to_b_kcal_per_mol": -45.6, "delta_g_a_to_b_kcal_per_mol": -46.3, "b_at_equilibrium": ">99"}
{"tautomer_a": "CC(=O)C=C1C=C(C2CC2)NN1", "tautomer_b": "CC(=O)Cc1cc(C2CC2)[nH]n1", "delta_h_a_to_b_kcal_per_mol": -15.6, "delta_g_a_to_b_kcal_per_mol": -16.3, "b_at_equilibrium": ">99"}
{"tautomer_a": "C=C(O)CC1=CC(=C2CC2)NN1", "tautomer_b": "CC(=O)Cc1cc(C2CC2)[nH]n1", "delta_h_a_to_b_kcal_per_mol": -53.9, "delta_g_a_to_b_kcal_per_mol": -54.6, "b_at_equilibrium": ">99"}
{"tautomer_a": "C=C(O)Cc1cc(CCO)n[nH]1", "tautomer_b": "CC(=O)Cc1cc(CCO)[nH]n1", "delta_h_a_to_b_kcal_per_mol": -11.0, "delta_g_a_to_b_kcal_per_mol": -12.1, "b_at_equilibrium": ">99"}
{"tautomer_a": "CC(=O)CC1=NNC(=CCO)C1", "tautomer_b": "CC(=O)Cc1cc(CCO)[nH]n1", "delta_h_a_to_b_kcal_per_mol": -25.6, "delta_g_a_to_b_kcal_per_mol": -25.2, "b_at_equilibrium": ">99"}
{"tautomer_a": "CC(=O)Cc1cc(CCO)n[nH]1", "tautomer_b": "CC(=O)Cc1cc(CCO)[nH]n1", "delta_h_a_to_b_kcal_per_mol": 0.9, "delta_g_a_to_b_kcal_per_mol": 0.3, "b_at_equilibrium": 36}
{"tautomer_a": "C=C(O)C=C1C=C(CCO)NN1", "tautomer_b": "CC(=O)Cc1cc(CCO)[nH]n1", "delta_h_a_to_b_kcal_per_mol": -37.9, "delta_g_a_to_b_kcal_per_mol": -38.7, "b_at_equilibrium": ">99"}
{"tautomer_a": "CC(=O)Cc1cc(CF)[nH]n1", "tautomer_b": "CC(=O)Cc1cc(CF)n[nH]1", "delta_h_a_to_b_kcal_per_mol": -1.6, "delta_g_a_to_b_kcal_per_mol": -1.3, "b_at_equilibrium": 90}
{"tautomer_a": "C=C(O)C=C1C=C(CF)NN1", "tautomer_b": "CC(=O)Cc1cc(CF)n[nH]1", "delta_h_a_to_b_kcal_per_mol": -38.6, "delta_g_a_to_b_kcal_per_mol": -39.4, "b_at_equilibrium": ">99"}
{"tautomer_a": "CC(=O)C=C1C=C(CF)NN1", "tautomer_b": "CC(=O)Cc1cc(CF)n[nH]1", "delta_h_a_to_b_kcal_per_mol": -17.8, "delta_g_a_to_b_kcal_per_mol": -18.2, "b_at_equilibrium": ">99"}
{"tautomer_a": "C=C(O)Cc1cc(CF)[nH]n1", "tautomer_b": "CC(=O)Cc1cc(CF)n[nH]1", "delta_h_a_to_b_kcal_per_mol": -12.0, "delta_g_a_to_b_kcal_per_mol": -12.7, "b_at_equilibrium": ">99"}